**Calculated conformers (isolated molecules, atoms numbered as in the SMILES, hydrogens last, ±0.4 kJ/mol)**

CC(=O)[C@H]1CCCC[C@@H](C(=O)Nc2cccc3ccncc23)CS1

conformer	shape	relative energy (kJ/mol)
1	C1-C2-C4-C5 151°; C8-C9-C10-O11 86°; C9-C10-N12-C13 173°; C10-N12-C13-C14 18°	0.0
2	C1-C2-C4-C5 -62°; C8-C9-C10-O11 65°; C9-C10-N12-C13 -179°; C10-N12-C13-C14 -13°	7.2
3	C1-C2-C4-C5 159°; C8-C9-C10-O11 73°; C9-C10-N12-C13 178°; C10-N12-C13-C14 -17°	12.4
4	C1-C2-C4-C5 155°; C8-C9-C10-O11 88°; C9-C10-N12-C13 174°; C10-N12-C13-C14 9°	13.5
5	C1-C2-C4-C5 -82°; C8-C9-C10-O11 25°; C9-C10-N12-C13 -8°; C10-N12-C13-C14 -106°	16.8

CC(=O)[C@H]1CCCC[C@@H](C(=O)Nc2snnc2Br)C1

conformer	shape	relative energy (kJ/mol)
1	C1-C2-C4-C5 131°; C8-C9-C10-O11 153°; C9-C10-N12-C13 -180°; C10-N12-C13-S14 1°	0.0
2	C1-C2-C4-C5 81°; C8-C9-C10-O11 13°; C9-C10-N12-C13 -178°; C10-N12-C13-S14 -1°	2.5
3	C1-C2-C4-C5 83°; C8-C9-C10-O11 80°; C9-C10-N12-C13 176°; C10-N12-C13-S14 1°	2.6
4	C1-C2-C4-C5 -54°; C8-C9-C10-O11 86°; C9-C10-N12-C13 175°; C10-N12-C13-S14 1°	3.5
5	C1-C2-C4-C5 137°; C8-C9-C10-O11 -120°; C9-C10-N12-C13 -180°; C10-N12-C13-S14 1°	7.3